**Deprotonation enthalpies, calculated (gas phase, 298.15 K, from a machine-learned potential, ±0.02 eV)**

**C1CC(C2=NNCC2)C1**

ion formed,atom,deprotonation enthalpy (eV)
C1CC(C2=N[N-]CC2)C1,N,16.223

**CC(O)=CCC(=O)O**

ion formed,atom,deprotonation enthalpy (eV)
CC(O)=CCC(=O)[O-],O,14.389
CC([O-])=CCC(=O)O,O,14.416
CC(O)=C[CH-]C(=O)O,C,15.210

**NS(=O)(=O)c1nnno1**

ion formed,atom,deprotonation enthalpy (eV)
[NH-]S(=O)(=O)c1nnno1,N,13.986

**C#CC1C=N1**

ion formed,atom,deprotonation enthalpy (eV)
[C-]#CC1C=N1,C,16.204